**Conformers (computed, isolated molecules, atoms numbered as in the SMILES, hydrogens last, ±0.1 kcal/mol)**

CN(C)c1cc(S)no1:

| conformer | shape | relative energy (kcal/mol) |
| --- | --- | --- |
| 1 | C1-N2-C4-C5 -155°; C5-C6-S7-H17 178° | 0.00 |
| 2 | C1-N2-C4-C5 -155°; C5-C6-S7-H17 -9° | 1.31 |

COC(=O)c1cc(-c2ccc(OC)cc2)on1:

| conformer | shape | relative energy (kcal/mol) |
| --- | --- | --- |
| 1 | C1-O2-C3-O4 0°; O2-C3-C5-C6 -180°; C6-C7-C8-C9 180°; C10-C11-O12-C13 0° | 0.00 |
| 2 | C1-O2-C3-O4 0°; O2-C3-C5-C6 -179°; C6-C7-C8-C9 -176°; C10-C11-O12-C13 179° | 0.12 |
| 3 | C1-O2-C3-O4 0°; O2-C3-C5-C6 -179°; C6-C7-C8-C9 11°; C10-C11-O12-C13 1° | 0.19 |
| 4 | C1-O2-C3-O4 0°; O2-C3-C5-C6 -1°; C6-C7-C8-C9 1°; C10-C11-O12-C13 179° | 1.14 |
| 5 | C1-O2-C3-O4 0°; O2-C3-C5-C6 0°; C6-C7-C8-C9 0°; C10-C11-O12-C13 0° | 1.32 |

COC(=O)c1cc(-c2ccc([N+](=O)[O-])cc2)no1:

| conformer | shape | relative energy (kcal/mol) |
| --- | --- | --- |
| 1 | C1-O2-C3-O4 0°; O2-C3-C5-C6 -180°; C6-C7-C8-C9 180°; C10-C11-N12-O13 1° | 0.00 |
| 2 | C1-O2-C3-O4 0°; O2-C3-C5-C6 -1°; C6-C7-C8-C9 174°; C10-C11-N12-O13 177° | 0.54 |

COC(=O)c1cc(B(O)O)on1:

| conformer | shape | relative energy (kcal/mol) |
| --- | --- | --- |
| 1 | C1-O2-C3-O4 0°; O2-C3-C5-C6 180°; C6-C7-B8-O9 -180°; C7-B8-O9-H17 0°; C7-B8-O10-H18 180° | 0.00 |
| 2 | C1-O2-C3-O4 0°; O2-C3-C5-C6 1°; C6-C7-B8-O9 2°; C7-B8-O9-H17 -180°; C7-B8-O10-H18 0° | 0.98 |
| 3 | C1-O2-C3-O4 0°; O2-C3-C5-C6 180°; C6-C7-B8-O9 180°; C7-B8-O9-H17 0°; C7-B8-O10-H18 0° | 2.52 |

COC(=O)c1cc(C(F)(F)F)on1:

| conformer | shape | relative energy (kcal/mol) |
| --- | --- | --- |
| 1 | C1-O2-C3-O4 0°; O2-C3-C5-C6 -179°; C6-C7-C8-F9 0° | 0.00 |
| 2 | C1-O2-C3-O4 0°; O2-C3-C5-C6 0°; C6-C7-C8-F9 120° | 1.13 |

COC(=O)c1cc(C(N)=O)no1:

| conformer | shape | relative energy (kcal/mol) |
| --- | --- | --- |
| 1 | C1-O2-C3-O4 0°; O2-C3-C5-C6 -180°; C6-C7-C8-N9 -180°; C7-C8-N9-H17 -2° | 0.00 |
| 2 | C1-O2-C3-O4 0°; O2-C3-C5-C6 0°; C6-C7-C8-N9 -180°; C7-C8-N9-H17 -1° | 0.14 |
| 3 | C1-O2-C3-O4 0°; O2-C3-C5-C6 -177°; C6-C7-C8-N9 -26°; C7-C8-N9-H17 -173° | 6.26 |
| 4 | C1-O2-C3-O4 1°; O2-C3-C5-C6 2°; C6-C7-C8-N9 -27°; C7-C8-N9-H17 -21° | 6.91 |